## Geometry, computed (gas phase, Å, at the energy minimum)

28
C13H12OS2
S 1.8574 0.4058 -3.2894
C 0.6243 0.9631 1.6003
H 4.1058 1.1735 0.1765
H 0.1676 -0.1687 -4.9458
C -3.4000 -1.0890 1.6269
C -1.8332 0.6276 1.7957
H -0.6961 2.4529 2.1227
H 3.6795 1.5341 -1.5840
C -4.2331 -0.0120 1.7423
O 0.8755 -0.3307 1.2773
H -3.7539 -2.1036 1.5282
H -5.3094 0.0003 1.7500
C -0.3326 -0.8531 -2.9156
C -2.0280 -0.7281 1.6577
H 1.4836 1.6208 1.6465
H -0.1347 -1.1562 -0.7334
H -1.2867 -1.3259 -3.0878
H -1.2117 -1.4286 1.5982
C -0.6124 1.4087 1.8572
C 3.4525 1.0061 -0.6679
S -3.3510 1.4448 1.8895
C 2.4115 0.1672 -0.5712
C 1.5003 -0.1124 -1.6807
C 0.4011 -0.2544 -3.8982
C 2.1719 -0.5607 0.7252
H 2.2197 -1.6376 0.5746
C 0.2963 -0.7739 -1.6450
H 2.9358 -0.2701 1.4501

Structure: C=C(CO/C=C\c1cccs1)c1cccs1